## Geometry and vibrations, calculated (isolated molecules, Å, at the energy minimum)

### CO[C@@H]1COCS[C@@H]1C(N)=O, C6H11NO3S

Harmonic vibrations (cm^-1): 25, 72, 116, 160, 178, 184, 237, 294, 315, 344, 377, 414, 432, 486, 518, 555, 589, 623, 724, 746, 811, 888, 921, 957, 977, 1022, 1086, 1122, 1134, 1142, 1156, 1185, 1225, 1232, 1249, 1281, 1320, 1335, 1346, 1358, 1409, 1420, 1484, 1488, 1502, 1508, 1518, 1637, 1769, 3008, 3018, 3035, 3064, 3079, 3083, 3117, 3145, 3149, 3567, 3696
Zero-point energy: 112.7 kcal/mol
Entropy at 298.15 K (vibrations below 60 cm^-1 counted as 60): 435.7 J/(mol K)
Rotational constants (GHz): 1.191, 0.929, 0.660

22
CO[C@@H]1COCS[C@@H]1C(N)=O
H -1.8302 1.8238 1.8969
O -0.2240 0.5849 1.4739
H -0.2917 -1.6796 -0.0156
C -1.3626 0.9033 2.2535
H 1.9238 0.6211 1.5425
C -1.0605 -0.9272 -0.2271
H -0.8275 -1.0530 -3.4728
H 1.0579 1.7890 -0.4910
C -0.5138 0.4626 0.0886
H 0.3410 -1.6606 -2.2592
H -2.1018 0.1008 2.2391
H 3.1458 -0.5444 1.2236
N 2.4969 0.1384 0.8710
H -1.0177 1.0459 3.2732
H -1.9307 -1.1355 0.3913
O -1.4972 -1.0227 -1.5693
O 2.3313 -1.0580 -1.0439
S 0.3558 0.7198 -2.4644
C 0.7620 0.7616 -0.7055
C 1.9286 -0.1630 -0.3297
C -0.4256 -0.9157 -2.4733
H -1.2599 1.2082 -0.2018

### CO[C@@H]1COc2ccccc2[C@@H](NC(=O)[C@@H]2C[C@@H]3NCSC[C@@H]32)C1, C18H24N2O3S

Harmonic vibrations (cm^-1): 20, 24, 35, 41, 52, 68, 88, 114, 128, 145, 160, 180, 190, 222, 231, 237, 265, 290, 306, 333, 348, 363, 374, 381, 389, 422, 466, 479, 495, 516, 531, 574, 583, 594, 608, 628, 656, 682, 709, 747, 752, 771, 780, 787, 801, 830, 844, 873, 878, 886, 899, 924, 940, 962, 965, 976, 992, 999, 1015, 1040, 1050, 1061, 1074, 1084, 1091, 1104, 1129, 1136, 1145, 1150, 1162, 1169, 1172, 1177, 1183, 1199, 1204, 1227, 1230, 1240, 1256, 1256, 1266, 1277, 1281, 1293, 1298, 1306, 1310, 1314, 1325, 1352, 1358, 1367, 1373, 1380, 1407, 1418, 1427, 1481, 1484, 1487, 1493, 1493, 1496, 1503, 1505, 1507, 1516, 1528, 1543, 1630, 1655, 1725, 2989, 3001, 3042, 3045, 3054, 3064, 3065, 3070, 3070, 3073, 3084, 3093, 3096, 3115, 3125, 3135, 3139, 3143, 3178, 3191, 3203, 3212, 3528, 3619
Zero-point energy: 254.8 kcal/mol
Entropy at 298.15 K (vibrations below 60 cm^-1 counted as 60): 645.0 J/(mol K)
Rotational constants (GHz): 0.409, 0.128, 0.108

48
CO[C@@H]1COc2ccccc2[C@@H](NC(=O)[C@@H]2C[C@@H]3NCSC[C@@H]32)C1
H -0.3967 0.4310 2.5176
H 0.4412 -4.9769 -0.8406
N -0.9358 0.1445 0.5708
H -1.4951 -3.7657 -2.6305
H 1.1002 3.3803 -1.4367
O 2.8515 2.0271 -0.2316
C -1.1534 2.2530 1.7512
C -1.6071 -3.4384 -0.4596
H -3.1336 3.8423 4.0103
H 1.0579 3.8513 0.2725
H 3.2971 0.4228 -1.4661
H -1.0745 -3.8316 0.4065
N 0.0752 -4.8162 -1.7702
H 0.7252 -4.4677 -3.6952
H 1.6773 0.3111 1.4652
C -1.3231 -1.9312 -0.5988
H 1.1598 1.0182 -0.8360
C -1.8302 2.5174 2.9399
H 3.5505 0.1278 0.2704
H -3.3469 5.4334 2.1218
C 1.1941 -2.3500 -1.1174
H -2.1458 -1.3913 -1.0673
C 3.6168 0.8763 -0.5230
H -2.6466 -3.7514 -0.4184
H -0.2362 -1.6590 -2.5608
H 1.6353 -1.3657 -0.9626
H -1.2724 0.5805 -0.2715
S 2.2652 -3.1906 -2.3171
C -1.2737 3.1695 0.7060
C 1.1482 -4.6306 -2.7059
H -2.1331 4.9836 -0.0086
C -0.3368 0.9971 1.5894
O -0.6407 2.9361 -0.4958
C 1.1504 1.2535 1.3071
C -0.8361 -3.6903 -1.7642
C 1.4672 1.7648 -0.0922
H -1.7475 1.8128 3.7572
C -2.6142 3.6569 3.0814
C 0.7824 3.0732 -0.4430
C -2.7342 4.5489 2.0220
C -0.2187 -2.2633 -1.6547
H 4.6497 1.1979 -0.6159
H 1.2196 -2.8672 -0.1592
C -0.8415 -1.2061 0.6329
H 1.7861 -5.5092 -2.7331
C -2.0608 4.3062 0.8304
H 1.5328 1.9730 2.0343
O -0.3491 -1.7879 1.5892

### CO[C@@H]1COc2ccccc2[C@@H](NC(=O)[C@H]2C[C@@H]3NCSC[C@@H]32)C1, C18H24N2O3S

Harmonic vibrations (cm^-1): 3, 20, 32, 43, 54, 73, 78, 108, 137, 139, 149, 163, 192, 215, 222, 255, 277, 295, 300, 311, 338, 353, 379, 385, 397, 422, 467, 474, 492, 506, 528, 572, 593, 600, 620, 650, 678, 682, 713, 735, 746, 758, 770, 784, 806, 829, 834, 854, 884, 889, 896, 928, 945, 965, 970, 976, 996, 1000, 1017, 1029, 1045, 1050, 1060, 1084, 1093, 1100, 1129, 1133, 1135, 1152, 1167, 1172, 1173, 1186, 1202, 1208, 1217, 1230, 1237, 1239, 1247, 1263, 1267, 1273, 1281, 1287, 1304, 1307, 1315, 1318, 1326, 1349, 1355, 1369, 1376, 1383, 1414, 1425, 1430, 1466, 1474, 1481, 1486, 1488, 1493, 1501, 1507, 1508, 1515, 1528, 1543, 1629, 1655, 1727, 2996, 3004, 3037, 3042, 3049, 3051, 3059, 3061, 3061, 3070, 3074, 3085, 3096, 3108, 3113, 3124, 3127, 3142, 3177, 3190, 3202, 3211, 3522, 3622
Zero-point energy: 254.5 kcal/mol
Entropy at 298.15 K (vibrations below 60 cm^-1 counted as 60): 648.4 J/(mol K)
Rotational constants (GHz): 0.324, 0.123, 0.103

48
CO[C@@H]1COc2ccccc2[C@@H](NC(=O)[C@H]2C[C@@H]3NCSC[C@@H]32)C1
H 1.9305 -1.7943 -2.5052
C 2.6947 0.3986 -1.0716
C 4.4504 2.4746 -1.7519
C -2.5501 -0.5530 1.1757
H -1.4794 -1.0406 5.2085
C 1.7418 -0.6948 -0.6614
C 1.1311 -1.4760 -1.8324
H -3.8231 0.2002 5.0173
C -1.6256 -0.8764 3.0731
O 0.2853 -2.0990 1.2435
C 3.1331 2.5054 -2.1940
C 0.6160 0.5596 -3.2653
H 2.2921 -1.4135 -0.0552
H -1.8854 -0.3441 -4.3738
H -1.9474 -2.0593 -4.8140
H 0.3889 0.7971 0.0200
C -3.4469 1.0054 4.3844
C 0.0173 -0.9186 1.0691
O 0.9627 1.5479 -2.2890
H -3.0079 0.1826 0.5151
H 1.4831 0.3316 -3.8896
H 5.9209 1.3790 -0.6335
H -2.3745 -1.5521 -3.1654
H 2.7579 3.3190 -2.7981
H -0.7500 -0.4564 -1.9719
C -1.1354 -0.3753 4.4146
N 0.7142 -0.1360 0.2100
C -1.1406 -0.2430 1.7587
H -3.9781 1.9199 4.6368
H -0.1535 1.0114 -3.8888
H -0.9757 0.8307 1.8596
H 4.3615 -0.4382 -0.0276
H -3.8024 -1.4109 2.8470
H -3.2995 1.4025 2.4208
N -3.6721 0.6626 3.0023
C 0.0884 -0.7171 -2.6292
C 4.0208 0.3840 -0.6433
C -1.7129 -1.3622 -4.0151
H 5.1236 3.2784 -2.0135
H -2.5556 -1.5328 0.7011
C -3.0903 -0.6190 2.6154
C 2.2695 1.4711 -1.8584
H -1.4272 -1.9475 2.9980
O -0.3640 -1.5800 -3.6592
H -0.0456 -0.3612 4.4431
C 4.8977 1.4089 -0.9797
H 0.6588 -2.3716 -1.4295
S -1.6973 1.3023 4.8027

### CO[C@@H]1CS[C@](Br)(/N=N/c2sc(CO)cc2SCS)C1, C11H15BrN2O2S4

Harmonic vibrations (cm^-1): 9, 18, 30, 39, 45, 58, 76, 85, 97, 105, 111, 124, 162, 173, 193, 200, 214, 216, 225, 234, 249, 256, 290, 320, 332, 376, 411, 434, 439, 451, 493, 502, 527, 578, 607, 639, 662, 690, 714, 727, 765, 775, 791, 799, 839, 886, 892, 911, 982, 1007, 1013, 1033, 1070, 1080, 1123, 1131, 1144, 1159, 1163, 1170, 1186, 1187, 1218, 1233, 1242, 1250, 1260, 1270, 1277, 1309, 1361, 1373, 1404, 1436, 1445, 1472, 1479, 1482, 1499, 1505, 1516, 1517, 1518, 1584, 2705, 3003, 3009, 3010, 3052, 3052, 3062, 3066, 3095, 3130, 3139, 3145, 3163, 3207, 3854
Zero-point energy: 159.5 kcal/mol
Entropy at 298.15 K (vibrations below 60 cm^-1 counted as 60): 686.0 J/(mol K)
Rotational constants (GHz): 0.239, 0.119, 0.093

35
CO[C@@H]1CS[C@](Br)(/N=N/c2sc(CO)cc2SCS)C1
H 1.4050 -2.0302 -3.7574
H 2.7782 -0.1225 -3.2252
H 1.6402 -0.7699 -5.8835
H 1.9768 0.8545 -6.5103
O 1.5141 0.8205 -4.5468
C -2.1301 0.3165 3.7864
H 0.2045 1.2673 -2.3844
S -1.7270 -2.2240 2.9097
C 1.2339 0.0636 -0.9738
H 0.3865 -2.6197 1.8031
N 0.4737 0.6461 0.1160
C 1.2358 0.9603 -2.1936
H -0.9606 -2.6853 0.6638
C 0.9022 -1.1896 -3.2858
H -0.1672 -4.8536 2.9828
O -1.4688 3.7457 4.5964
C -0.6366 -2.9532 1.6652
S -0.8995 1.9745 2.2435
H 1.8474 1.8449 -2.0387
Br 3.0876 -0.0275 -0.2458
H 3.1802 0.0313 -5.4933
H -0.0656 -1.0298 -3.7600
H -2.7237 -0.0816 4.5966
C 1.7138 0.1086 -3.3505
C -1.9035 1.6478 3.5998
C 2.1112 0.1911 -5.6615
S -0.7726 -4.7455 1.7947
H -3.3269 3.1982 3.8616
C -1.4961 -0.5005 2.8035
S 0.6596 -1.5667 -1.5218
H -2.8406 2.3686 5.3503
N -0.0782 -0.2244 0.8335
H -1.8816 4.5437 4.9300
C -2.4772 2.7688 4.4003
C -0.7947 0.2717 1.8953

### CO[C@@H]1CS[C@@H](C(F)F)[C@H]2CN[C@H](OC(F)(F)F)C[C@H]2C1, C12H18F5NO2S

Harmonic vibrations (cm^-1): 23, 46, 48, 55, 74, 92, 104, 121, 140, 154, 182, 190, 194, 204, 247, 279, 284, 336, 353, 374, 380, 386, 395, 414, 447, 471, 490, 529, 551, 558, 615, 643, 653, 665, 683, 724, 760, 780, 793, 813, 842, 869, 884, 921, 943, 952, 968, 989, 1016, 1018, 1030, 1083, 1096, 1103, 1125, 1130, 1145, 1160, 1167, 1184, 1191, 1199, 1218, 1224, 1233, 1258, 1262, 1272, 1283, 1304, 1307, 1315, 1325, 1349, 1363, 1367, 1377, 1388, 1399, 1406, 1408, 1411, 1422, 1427, 1451, 1465, 1481, 1483, 1490, 1505, 1517, 1520, 1527, 2995, 3001, 3013, 3016, 3026, 3033, 3045, 3049, 3059, 3060, 3077, 3111, 3113, 3114, 3135, 3140, 3154, 3578
Zero-point energy: 195.5 kcal/mol
Entropy at 298.15 K (vibrations below 60 cm^-1 counted as 60): 610.9 J/(mol K)
Rotational constants (GHz): 0.342, 0.192, 0.139

39
CO[C@@H]1CS[C@@H](C(F)F)[C@H]2CN[C@H](OC(F)(F)F)C[C@H]2C1
H 0.9371 1.2885 2.8562
F 3.2060 -3.6123 1.2365
C -2.6618 0.5650 -1.0000
C -1.3814 2.3325 2.2808
C 3.4584 -2.3210 1.5040
F -1.3381 1.4887 3.3436
H 2.2238 0.8445 1.7446
C 1.2165 -1.5682 1.1997
S -2.3834 0.3527 0.7703
H -3.5899 0.0396 -1.2211
F 4.7163 -2.0767 1.1716
C 0.6152 0.2692 -0.4335
C -1.5656 0.0147 -1.8977
F -0.4413 3.2964 2.4996
C 1.1589 0.7087 1.9671
H -2.8198 1.6221 -1.2207
N 0.8566 -0.6900 2.2465
H -0.5700 -1.4625 0.1276
H -0.2636 1.7140 -1.7981
H 0.8319 -1.8326 -0.8851
H 0.4190 0.3018 -2.5601
H 1.0237 -2.5965 1.4968
O 2.6618 -1.4924 0.8417
H 1.6699 0.4128 -0.6853
H 0.8617 2.1679 0.4866
C -1.5354 -0.6289 -4.1797
H -1.8152 -1.6550 -3.9236
H -1.5112 -1.0702 -1.7579
F 3.3543 -2.1969 2.8410
C -1.0947 1.6166 0.9761
H -1.9908 -0.3611 -5.1286
H 1.2450 -0.9813 3.1305
C 0.3791 1.2235 0.7568
C 0.4698 -1.2121 -0.0638
C -0.1759 0.6276 -1.7046
H -1.3357 2.3583 0.2104
O -2.0222 0.2812 -3.2183
H -2.3600 2.8088 2.2757
H -0.4489 -0.5773 -4.2855

### CO[C@@H]1CS[C@H](C)[C@@H](S(N)(=O)=O)C1, C7H15NO3S2

Harmonic vibrations (cm^-1): 48, 60, 74, 88, 161, 171, 194, 220, 240, 242, 265, 304, 313, 321, 355, 382, 396, 427, 481, 506, 529, 559, 623, 676, 711, 745, 808, 851, 882, 893, 912, 955, 1006, 1028, 1060, 1087, 1098, 1122, 1144, 1151, 1179, 1182, 1196, 1208, 1226, 1262, 1267, 1295, 1332, 1370, 1375, 1383, 1387, 1404, 1425, 1462, 1482, 1494, 1497, 1501, 1508, 1522, 1591, 2964, 3001, 3044, 3048, 3050, 3055, 3068, 3087, 3112, 3124, 3124, 3142, 3153, 3539, 3654
Zero-point energy: 145.5 kcal/mol
Entropy at 298.15 K (vibrations below 60 cm^-1 counted as 60): 497.3 J/(mol K)
Rotational constants (GHz): 1.005, 0.462, 0.373

28
CO[C@@H]1CS[C@H](C)[C@@H](S(N)(=O)=O)C1
H 0.6191 3.3574 1.4944
O -1.1973 -3.1576 0.6833
C 1.5187 2.7426 1.5672
C -0.2457 -0.7850 0.0591
H 2.0883 1.6571 -0.7471
H 1.8157 2.6807 2.6097
O -0.2669 -2.7925 -1.6018
C 0.0049 2.0891 -0.8651
H -2.9650 -1.7901 -0.3644
C 1.1642 1.2973 -0.2718
S -0.2346 -2.5614 -0.1890
S -1.5863 1.5951 -0.1886
H -3.6610 -0.1668 -0.4351
H -1.4626 -0.3012 -1.6396
C -2.8349 -0.7603 -0.0452
H 0.0078 1.9550 -1.9485
H -2.8710 -0.7353 1.0431
H 1.8957 -0.6907 -0.1408
H 1.0115 -0.3518 -1.6339
C -1.5192 -0.1840 -0.5549
H 1.8387 -3.3563 -0.3710
H -0.2490 -0.6444 1.1413
H 2.3230 3.2131 0.9930
H 0.1064 3.1550 -0.6675
H 1.1444 -3.6801 1.1282
C 1.0237 -0.1883 -0.5542
O 1.2880 1.4229 1.1279
N 1.2435 -3.0195 0.3714